Conformers, computed (isolated molecules, atoms numbered as in the SMILES, hydrogens last, machine-learned potential, ±0.004 eV)

COc1nnc(S(=O)(=O)N(C)c2ccc(SCO)c(OC)c2)[nH]1:

| conformer | shape | relative energy (eV) |
| --- | --- | --- |
| 1 | C1-O2-C3-N4 -3°; N5-C6-S7-O8 178°; C6-S7-N10-C11 -88°; S7-N10-C12-C13 77°; C14-C15-S16-C17 -118° | 0.000 |
| 2 | C1-O2-C3-N4 0°; N5-C6-S7-O8 -53°; C6-S7-N10-C11 -80°; S7-N10-C12-C13 -102°; C14-C15-S16-C17 -126° | 0.054 |
| 3 | C1-O2-C3-N4 0°; N5-C6-S7-O8 177°; C6-S7-N10-C11 -79°; S7-N10-C12-C13 -99°; C14-C15-S16-C17 -8° | 0.079 |
| 4 | C1-O2-C3-N4 0°; N5-C6-S7-O8 178°; C6-S7-N10-C11 -79°; S7-N10-C12-C13 -102°; C14-C15-S16-C17 -118° | 0.107 |
| 5 | C1-O2-C3-N4 -1°; N5-C6-S7-O8 176°; C6-S7-N10-C11 -80°; S7-N10-C12-C13 -101°; C14-C15-S16-C17 -117° | 0.107 |

COc1nnc(SC)s1:

| conformer | shape | relative energy (eV) |
| --- | --- | --- |
| 1 | C1-O2-C3-N4 0°; N5-C6-S7-C8 1° | 0.000 |
| 2 | C1-O2-C3-N4 -179°; N5-C6-S7-C8 0° | 0.173 |

COc1nnc2c(c1C(=O)Nc1ccccc1)CCCCS2:

| conformer | shape | relative energy (eV) |
| --- | --- | --- |
| 1 | C1-O2-C3-N4 -3°; C7-C8-C9-O10 39°; C8-C9-N11-C12 -178°; C9-N11-C12-C13 174° | 0.000 |
| 2 | C1-O2-C3-N4 4°; C7-C8-C9-O10 -49°; C8-C9-N11-C12 177°; C9-N11-C12-C13 10° | 0.066 |
| 3 | C1-O2-C3-N4 4°; C7-C8-C9-O10 -50°; C8-C9-N11-C12 177°; C9-N11-C12-C13 -174° | 0.066 |